Enthalpies of homolysis (computed, isolated molecules, 298.15 K, from a machine-learned potential, ±0.5 kcal/mol)

CCc1ccc(N(C)C)cc1:

bond: radicals formed | enthalpy of homolysis (kcal/mol)
C-C: methyl radical, [CH3] + [CH2]c1ccc(N(C)C)cc1 | 76.1
C-C: ethyl radical, [CH2]C + CN(C)c1cc[c]cc1 | 102.8
C-N: CCc1cc[c]cc1 + C[N]C | 94.0
C-N: CCc1ccc([N]C)cc1 + methyl radical, [CH3] | 68.7
C-H: [CH2]Cc1ccc(N(C)C)cc1 + hydrogen atom, [H] | 101.6
C-H: C[CH]c1ccc(N(C)C)cc1 + hydrogen atom, [H] | 86.5
C-H: CCc1[c]cc(N(C)C)cc1 + hydrogen atom, [H] | 112.0
C-H: CCc1c[c]c(N(C)C)cc1 + hydrogen atom, [H] | 111.0
C-H: [CH2]N(C)c1ccc(CC)cc1 + hydrogen atom, [H] | 89.9

CCc1ccc(OC(C)=O)cc1:

C-C: methyl radical, [CH3] + [CH2]c1ccc(OC(C)=O)cc1 | 77.5
C-C: ethyl radical, [CH2]C + CC(=O)Oc1cc[c]cc1 | 102.8
C-O: CCc1cc[c]cc1 + CC([O])=O | 100.1
C-O: CCc1ccc([O])cc1 + acetyl radical, C[C]=O | 74.9
C-C: CCc1ccc(O[C]=O)cc1 + methyl radical, [CH3] | 92.9
C-H: [CH2]Cc1ccc(OC(C)=O)cc1 + hydrogen atom, [H] | 101.7
C-H: C[CH]c1ccc(OC(C)=O)cc1 + hydrogen atom, [H] | 87.4
C-H: CCc1[c]cc(OC(C)=O)cc1 + hydrogen atom, [H] | 112.8
C-H: CCc1c[c]c(OC(C)=O)cc1 + hydrogen atom, [H] | 113.7
C-H: [CH2]C(=O)Oc1ccc(CC)cc1 + hydrogen atom, [H] | 98.5

CCc1ccc(S(C)(=O)=O)cc1:

C-C: methyl radical, [CH3] + [CH2]c1ccc(S(C)(=O)=O)cc1 | 77.8
C-C: ethyl radical, [CH2]C + CS(=O)(=O)c1cc[c]cc1 | 103.1
C-S: CCc1cc[c]cc1 + C[S](=O)=O | 83.8
C-S: CCc1ccc([S](=O)=O)cc1 + methyl radical, [CH3] | 71.6
C-H: [CH2]Cc1ccc(S(C)(=O)=O)cc1 + hydrogen atom, [H] | 102.0
C-H: C[CH]c1ccc(S(C)(=O)=O)cc1 + hydrogen atom, [H] | 87.2
C-H: CCc1[c]cc(S(C)(=O)=O)cc1 + hydrogen atom, [H] | 113.0
C-H: CCc1c[c]c(S(C)(=O)=O)cc1 + hydrogen atom, [H] | 114.3
C-H: [CH2]S(=O)(=O)c1ccc(CC)cc1 + hydrogen atom, [H] | 104.3